**Conformers, calculated (gas phase, atoms numbered as in the SMILES, hydrogens last, machine-learned potential, ±0.4 kJ/mol)**

CC#CCC(OC)(OC)C(C)C

| conformer | shape | energy above the lowest (kJ/mol) |
| --- | --- | --- |
| 1 | C3-C4-C5-O6 -165°; C4-C5-O6-C7 180°; C4-C5-O8-C9 -53°; C4-C5-C10-C11 -65° | 0.0 |
| 2 | C3-C4-C5-O6 -81°; C4-C5-O6-C7 58°; C4-C5-O8-C9 -179°; C4-C5-C10-C11 -69° | 6.5 |
| 3 | C3-C4-C5-O6 177°; C4-C5-O6-C7 58°; C4-C5-O8-C9 -176°; C4-C5-C10-C11 -75° | 6.5 |
| 4 | C3-C4-C5-O6 86°; C4-C5-O6-C7 -58°; C4-C5-O8-C9 -61°; C4-C5-C10-C11 178° | 11.5 |
| 5 | C3-C4-C5-O6 171°; C4-C5-O6-C7 55°; C4-C5-O8-C9 -173°; C4-C5-C10-C11 44° | 14.6 |

CC#CCC(OC)(OC)P(C)C

| conformer | shape | energy above the lowest (kJ/mol) |
| --- | --- | --- |
| 1 | C3-C4-C5-O6 74°; C4-C5-O6-C7 -174°; C4-C5-O8-C9 -57°; C4-C5-P10-C11 -50° | 0.0 |
| 2 | C3-C4-C5-O6 -158°; C4-C5-O6-C7 -175°; C4-C5-O8-C9 -56°; C4-C5-P10-C11 -156° | 0.8 |
| 3 | C3-C4-C5-O6 175°; C4-C5-O6-C7 57°; C4-C5-O8-C9 -176°; C4-C5-P10-C11 34° | 5.4 |
| 4 | C3-C4-C5-O6 -42°; C4-C5-O6-C7 177°; C4-C5-O8-C9 -57°; C4-C5-P10-C11 59° | 5.6 |
| 5 | C3-C4-C5-O6 -166°; C4-C5-O6-C7 -53°; C4-C5-O8-C9 -55°; C4-C5-P10-C11 178° | 5.6 |

CC#CCC(OC)(OC)[S@](C)=O

| conformer | shape | energy above the lowest (kJ/mol) |
| --- | --- | --- |
| 1 | C3-C4-C5-O6 31°; C4-C5-O6-C7 61°; C4-C5-O8-C9 175°; C4-C5-S10-C11 65° | 0.0 |
| 2 | C3-C4-C5-O6 -170°; C4-C5-O6-C7 -41°; C4-C5-O8-C9 -56°; C4-C5-S10-C11 172° | 5.6 |
| 3 | C3-C4-C5-O6 -48°; C4-C5-O6-C7 -43°; C4-C5-O8-C9 -67°; C4-C5-S10-C11 170° | 6.2 |
| 4 | C3-C4-C5-O6 -172°; C4-C5-O6-C7 -177°; C4-C5-O8-C9 -54°; C4-C5-S10-C11 -154° | 9.9 |

CC#CCC(OC)(OC)[Si](C)(C)C

| conformer | shape | energy above the lowest (kJ/mol) |
| --- | --- | --- |
| 1 | C3-C4-C5-O6 171°; C4-C5-O6-C7 55°; C4-C5-O8-C9 -179°; C4-C5-Si10-C11 154° | 0.0 |
| 2 | C3-C4-C5-O6 170°; C4-C5-O6-C7 55°; C4-C5-O8-C9 -179°; C4-C5-Si10-C11 38° | 0.0 |
| 3 | C3-C4-C5-O6 46°; C4-C5-O6-C7 52°; C4-C5-O8-C9 180°; C4-C5-Si10-C11 48° | 0.9 |
| 4 | C3-C4-C5-O6 -80°; C4-C5-O6-C7 57°; C4-C5-O8-C9 178°; C4-C5-Si10-C11 163° | 8.5 |

CC#CCC(OC)OC

| conformer | shape | energy above the lowest (kJ/mol) |
| --- | --- | --- |
| 1 | C3-C4-C5-O6 -178°; C4-C5-O6-C7 -173°; C4-C5-O8-C9 -54° | 0.0 |
| 2 | C3-C4-C5-O6 -164°; C4-C5-O6-C7 -60°; C4-C5-O8-C9 -169° | 2.7 |
| 3 | C3-C4-C5-O6 -176°; C4-C5-O6-C7 175°; C4-C5-O8-C9 -109° | 5.0 |
| 4 | C3-C4-C5-O6 -170°; C4-C5-O6-C7 88°; C4-C5-O8-C9 -171° | 7.0 |
| 5 | C3-C4-C5-O6 48°; C4-C5-O6-C7 170°; C4-C5-O8-C9 63° | 8.3 |

CCC(CC(=O)OC)(OC)OC

| conformer | shape | energy above the lowest (kJ/mol) |
| --- | --- | --- |
| 1 | C1-C2-C3-C4 -61°; C2-C3-C4-C5 -64°; C3-C4-C5-O6 -90°; C4-C5-O7-C8 -178°; C2-C3-O9-C10 58° | 0.0 |
| 2 | C1-C2-C3-C4 53°; C2-C3-C4-C5 63°; C3-C4-C5-O6 -67°; C4-C5-O7-C8 -178°; C2-C3-O9-C10 55° | 4.3 |
| 3 | C1-C2-C3-C4 64°; C2-C3-C4-C5 -70°; C3-C4-C5-O6 -62°; C4-C5-O7-C8 180°; C2-C3-O9-C10 -179° | 9.3 |
| 4 | C1-C2-C3-C4 57°; C2-C3-C4-C5 147°; C3-C4-C5-O6 82°; C4-C5-O7-C8 178°; C2-C3-O9-C10 180° | 11.1 |
| 5 | C1-C2-C3-C4 152°; C2-C3-C4-C5 -73°; C3-C4-C5-O6 -93°; C4-C5-O7-C8 -179°; C2-C3-O9-C10 -179° | 12.9 |